## Bond strengths (computed, isolated molecules, 298.15 K, ±2 kJ/mol)

### COP(=O)(OC)C1CCCC(SC)C1

| bond | radicals formed | bond dissociation enthalpy (kJ/mol) |
| --- | --- | --- |
| C-S | COP(=O)(OC)C1C[CH]CCC1 + C[S] | 304 |
| C-S | COP(=O)(OC)C1CCCC([S])C1 + [CH3] (methyl radical) | 308 |
| C-O | [CH3] (methyl radical) + COP([O])(=O)C1CCCC(SC)C1 | 375 |
| C-P | CO[P](=O)OC + CSC1C[CH]CCC1 | 378 |
| C-H | COP(=O)(OC)C1CCC[C](SC)C1 + [H] (hydrogen atom) | 387 |
| C-H | [CH2]SC1CCCC(P(=O)(OC)OC)C1 + [H] (hydrogen atom) | 390 |
| C-H | COP(=O)(OC)[C]1CCCC(SC)C1 + [H] (hydrogen atom) | 398 |
| C-H | COP(=O)(OC)C1CC[CH]C(SC)C1 + [H] (hydrogen atom) | 411 |
| C-H | [CH2]OP(=O)(OC)C1CCCC(SC)C1 + [H] (hydrogen atom) | 411 |
| C-H | COP(=O)(OC)C1C[CH]CC(SC)C1 + [H] (hydrogen atom) | 415 |
| C-H | COP(=O)(OC)C1[CH]C(SC)CCC1 + [H] (hydrogen atom) | 415 |
| C-H | COP(=O)(OC)C1[CH]CCC(SC)C1 + [H] (hydrogen atom) | 415 |
| O-P | C[O] (methoxy radical) + CO[P](=O)C1CCCC(SC)C1 | 457 |

### COP(=O)(OC)C1CCCCC1

| bond | radicals formed | bond dissociation enthalpy (kJ/mol) |
| --- | --- | --- |
| C-O | [CH3] (methyl radical) + COP([O])(=O)C1CCCCC1 | 374 |
| C-P | CO[P](=O)OC + [CH]1CCCCC1 | 379 |
| C-H | COP(=O)(OC)[C]1CCCCC1 + [H] (hydrogen atom) | 398 |
| C-H | [CH2]OP(=O)(OC)C1CCCCC1 + [H] (hydrogen atom) | 412 |
| C-H | COP(=O)(OC)C1C[CH]CCC1 + [H] (hydrogen atom) | 415 |
| C-H | COP(=O)(OC)C1CC[CH]CC1 + [H] (hydrogen atom) | 415 |
| C-H | COP(=O)(OC)C1[CH]CCCC1 + [H] (hydrogen atom) | 417 |
| O-P | C[O] (methoxy radical) + CO[P](=O)C1CCCCC1 | 457 |

### CP(C)(=O)C1CCCC(c2ccccc2)C1

| bond | radicals formed | bond dissociation enthalpy (kJ/mol) |
| --- | --- | --- |
| C-P | C[P](C)=O + [CH]1CCCC(c2ccccc2)C1 | 350 |
| C-P | [CH3] (methyl radical) + C[P](=O)C1CCCC(c2ccccc2)C1 | 360 |
| C-H | CP(C)(=O)C1CCC[C](c2ccccc2)C1 + [H] (hydrogen atom) | 371 |
| C-H | CP(C)(=O)[C]1CCCC(c2ccccc2)C1 + [H] (hydrogen atom) | 398 |
| C-H | CP(C)(=O)C1[CH]CCC(c2ccccc2)C1 + [H] (hydrogen atom) | 409 |
| C-H | CP(C)(=O)C1[CH]C(c2ccccc2)CCC1 + [H] (hydrogen atom) | 409 |
| C-H | CP(C)(=O)C1C[CH]CC(c2ccccc2)C1 + [H] (hydrogen atom) | 414 |
| C-H | CP(C)(=O)C1CC[CH]C(c2ccccc2)C1 + [H] (hydrogen atom) | 415 |
| C-C | CP(C)(=O)C1C[CH]CCC1 + [c]1ccccc1 (phenyl radical) | 428 |
| C-H | [CH2]P(C)(=O)C1CCCC(c2ccccc2)C1 + [H] (hydrogen atom) | 430 |
| C-H | CP(C)(=O)C1CCCC(c2[c]cccc2)C1 + [H] (hydrogen atom) | 469 |
| C-H | CP(C)(=O)C1CCCC(c2c[c]ccc2)C1 + [H] (hydrogen atom) | 470 |
| C-H | CP(C)(=O)C1CCCC(c2cc[c]cc2)C1 + [H] (hydrogen atom) | 472 |

### CS(=O)(=O)C1CCCC(Br)C1

| bond | radicals formed | bond dissociation enthalpy (kJ/mol) |
| --- | --- | --- |
| C-S | [CH3] (methyl radical) + O=[S](=O)C1CCCC(Br)C1 | 299 |
| C-S | C[S](=O)=O + BrC1C[CH]CCC1 | 300 |
| C-Br | CS(=O)(=O)C1C[CH]CCC1 + [Br] (bromine atom) | 300 |
| C-H | CS(=O)(=O)C1CC[CH]C(Br)C1 + [H] (hydrogen atom) | 404 |
| C-H | CS(=O)(=O)[C]1CCCC(Br)C1 + [H] (hydrogen atom) | 408 |
| C-H | CS(=O)(=O)C1[CH]C(Br)CCC1 + [H] (hydrogen atom) | 409 |
| C-H | CS(=O)(=O)C1CCC[C](Br)C1 + [H] (hydrogen atom) | 409 |
| C-H | CS(=O)(=O)C1C[CH]CC(Br)C1 + [H] (hydrogen atom) | 417 |
| C-H | CS(=O)(=O)C1[CH]CCC(Br)C1 + [H] (hydrogen atom) | 418 |
| C-H | [CH2]S(=O)(=O)C1CCCC(Br)C1 + [H] (hydrogen atom) | 439 |